Heats of reaction, computed (gas phase, 298.15 K, ±0.6 kcal/mol)

| reaction | reaction enthalpy (kcal/mol) | ΔG (kcal/mol) | log10 K |
| --- | --- | --- | --- |
| CCNCS(C)(=O)=O + C ⇌ CC + CNCS(C)(=O)=O | 4.7 | 4.0 | -2.9 |
| CCNCS(C)(=O)=O + ClCl ⇌ CCNC(Cl)S(C)(=O)=O + Cl | -29.6 | -28.8 | 21.1 |
| CCNCS(C)(=O)=O + ClCl ⇌ CS(=O)(=O)CNCCCl + Cl | -28.4 | -27.3 | 20.0 |
| CCOCC(=O)O + CN ⇌ CCOCC(=O)NC + O | -9.8 | -9.4 | 6.9 |
| CCOCC(=O)O + ClCl ⇌ CCOC(Cl)C(=O)O + Cl | -28.8 | -28.1 | 20.6 |
| CCOCC(=O)O ⇌ CCOC + O=C=O | -7.2 | -17.5 | 12.9 |
| CCOCC(=O)O + C ⇌ CCOCC + O=CO | 6.2 | 4.8 | -3.5 |
| COC(=O)CC1CO1 + O ⇌ CO + O=C(O)CC1CO1 | 4.9 | 3.7 | -2.7 |
| COC(=O)CC1CO1 + C ⇌ CC1CO1 + COC(C)=O | 1.2 | -1.2 | 0.9 |
| COC(=O)CC1CO1 + O ⇌ COC(=O)CC(O)CO | -26.0 | -14.6 | 10.7 |
| COC(=O)CC1CO1 + C ⇌ CCC1CO1 + COC=O | 8.3 | 6.6 | -4.8 |
| COCSCO ⇌ COCSC=O + [H][H] | 12.7 | 4.0 | -2.9 |
| COCSCO + OO ⇌ COCS(=O)CO + O | -48.5 | -47.5 | 34.8 |
| COCSCO + ClCl ⇌ COCSC(O)Cl + Cl | -31.2 | -30.4 | 22.2 |
| COCSCO + ClCl ⇌ COC(Cl)SCO + Cl | -28.5 | -28.6 | 21.0 |
| C=COCC1CC1 + BrBr ⇌ BrCC(Br)OCC1CC1 | -28.5 | -17.5 | 12.8 |
| C=COCC1CC1 + Br ⇌ BrCCOCC1CC1 | -12.2 | -2.2 | 1.6 |
| C=COCC1CC1 + [H][H] ⇌ CCOCC1CC1 | -26.5 | -18.4 | 13.5 |
| C=COCC1CC1 + [H][H] ⇌ C=COCC(C)C | -38.3 | -30.3 | 22.2 |